Computed enthalpies of isomers (gas phase, 298.15 K, ±0.2 kcal/mol):

C9H13NO

isomer: ΔH relative to the lowest isomer listed (kcal/mol)
C#C[C@@H]1CC[C@@H](N(C)C)C1=O: 0.0
C#C[C@@H]1CC[C@H](N(C)C)C1=O: 0.0

C12H13NO2S

CS/C(=C/c1ccc([N+](=O)[O-])cc1)C1CC1: 0.5
CS/C(=C\c1ccc([N+](=O)[O-])cc1)C1CC1: 0.0